Computed bond dissociation enthalpy by substituent (gas phase, 298.15 K, ±0.5 kcal/mol)

| substituent | molecule | product | bond dissociation enthalpy (kcal/mol) |
| --- | --- | --- | --- |
| methoxy | CNC(=O)OCOC | CN[C]=O + COC[O] | 95.5 |
| acetoxy | CNC(=O)OCOC(C)=O | CN[C]=O + CC(=O)OC[O] | 96.6 |
| phenyl | CNC(=O)OCc1ccccc1 | CN[C]=O + [O]Cc1ccccc1 | 99.3 |
| formyl | CNC(=O)OCC=O | CN[C]=O + [O]CC=O | 99.5 |
| methylsulfonyl | CNC(=O)OCS(C)(=O)=O | CN[C]=O + CS(=O)(=O)C[O] | 100.1 |

| substituent | molecule | product | bond dissociation enthalpy (kcal/mol) |
| --- | --- | --- | --- |
| formyl | NC(C=O)C(=O)NCCl | N[C](C=O)C(=O)NCCl + [H] | 71.6 |
| 2-thienyl | NC(C(=O)NCCl)c1cccs1 | N[C](C(=O)NCCl)c1cccs1 + [H] | 74.0 |
| carbamoyl | NC(=O)C(N)C(=O)NCCl | N[C](C(N)=O)C(=O)NCCl + [H] | 79.0 |
| trifluoromethyl | NC(C(=O)NCCl)C(F)(F)F | N[C](C(=O)NCCl)C(F)(F)F + [H] | 82.2 |
| methyl | CC(N)C(=O)NCCl | C[C](N)C(=O)NCCl + [H] | 85.5 |

| substituent | molecule | product | bond dissociation enthalpy (kcal/mol) |
| --- | --- | --- | --- |
| benzyl | CC(C)(C)c1ccc(Cc2ccccc2)[nH]1 | CC(C)(C)c1c[c]c(Cc2ccccc2)[nH]1 + [H] | 119.1 |
| cyclopropyl | CC(C)(C)c1ccc(C2CC2)[nH]1 | CC(C)(C)c1c[c]c(C2CC2)[nH]1 + [H] | 119.1 |
| hydroxymethyl | CC(C)(C)c1ccc(CO)[nH]1 | CC(C)(C)c1c[c]c(CO)[nH]1 + [H] | 119.1 |
| hydroxy | CC(C)(C)c1ccc(O)[nH]1 | CC(C)(C)c1c[c]c(O)[nH]1 + [H] | 120.1 |
| acetoxy | CC(=O)Oc1ccc(C(C)(C)C)[nH]1 | CC(=O)Oc1[c]cc(C(C)(C)C)[nH]1 + [H] | 120.6 |